**Vibrations of CC(C)/C=C/OCCCO, C8H16O2 (computed, gas phase, harmonic)**

Harmonic vibrations (cm^-1): 39, 41, 81, 113, 139, 186, 237, 246, 248, 265, 292, 312, 354, 402, 444, 492, 538, 658, 796, 823, 853, 896, 929, 954, 968, 977, 1001, 1008, 1085, 1103, 1103, 1137, 1151, 1214, 1221, 1236, 1259, 1288, 1315, 1330, 1350, 1364, 1379, 1394, 1404, 1421, 1429, 1458, 1471, 1496, 1499, 1511, 1520, 1521, 1529, 1707, 3004, 3021, 3021, 3028, 3032, 3051, 3069, 3076, 3103, 3105, 3108, 3108, 3114, 3176, 3210, 3864
Zero-point energy: 146.2 kcal/mol
Entropy at 298.15 K (vibrations below 60 cm^-1 counted as 60): 455.6 J/(mol K)
Rotational constants (GHz): 3.272, 0.448, 0.438